Bond lengths and angles of CC(C)(C)C(=O)/C=C\[C@@H](O)C#N, computed (isolated molecules, atoms numbered as in the SMILES, hydrogens last)

| bond | length (Å) |
| --- | --- |
| C1-C2 | 1.532 |
| C2-C3 | 1.523 |
| C2-C4 | 1.534 |
| C2-C5 | 1.520 |
| C5=O6 | 1.220 |
| C5-C7 | 1.490 |
| C7=C8 | 1.338 |
| C8-C9 | 1.519 |
| C9-O10 | 1.401 |
| C9-C11 | 1.485 |
| C11#N12 | 1.156 |
| C1-H13 | 1.090 |
| C1-H14 | 1.090 |
| C1-H15 | 1.090 |
| C3-H16 | 1.088 |
| C3-H17 | 1.089 |
| C3-H18 | 1.090 |
| C4-H19 | 1.090 |
| C4-H20 | 1.090 |
| C4-H21 | 1.090 |
| C7-H22 | 1.082 |
| C8-H23 | 1.082 |
| C9-H24 | 1.088 |
| O10-H25 | 0.971 |

| angle | value (degrees) |
| --- | --- |
| C1-C2-C3 | 110.1 |
| C1-C2-C4 | 110.1 |
| C1-C2-C5 | 108.7 |
| C3-C2-C4 | 109.9 |
| C3-C2-C5 | 109.4 |
| C4-C2-C5 | 108.7 |
| C2-C5-O6 | 121.8 |
| C2-C5-C7 | 117.9 |
| O6-C5-C7 | 120.3 |
| C5-C7-C8 | 123.9 |
| C7-C8-C9 | 125.4 |
| C8-C9-O10 | 113.4 |
| C8-C9-C11 | 109.6 |
| O10-C9-C11 | 112.4 |